Calculated effects of one substituent (gas phase, 298.15 K, from a machine-learned potential, ±0.5 kcal/mol):

Addition of methanol to the carbonyl group with CO:

substituent: molecule; product; reaction enthalpy (kcal/mol)
nitro: COCC(=O)C[N+](=O)[O-]; COCC(O)(C[N+](=O)[O-])OC; -13.8
carbamoyl: COCC(=O)CC(N)=O; COCC(O)(CC(N)=O)OC; -13.6
chloro: COCC(=O)CCl; COCC(O)(CCl)OC; -13.3
dimethylamino: COCC(=O)CN(C)C; COCC(O)(CN(C)C)OC; -13.1
methoxycarbonyl: COCC(=O)CC(=O)OC; COCC(O)(CC(=O)OC)OC; -12.8
bromo: COCC(=O)CBr; COCC(O)(CBr)OC; -12.5
cyano: COCC(=O)CC#N; COCC(O)(CC#N)OC; -12.4
oxiranyl: COCC(=O)CC1CO1; COCC(O)(CC1CO1)OC; -11.8
vinyl: C=CCC(=O)COC; C=CCC(O)(COC)OC; -11.3
trifluoromethyl: COCC(=O)CC(F)(F)F; COCC(O)(CC(F)(F)F)OC; -11.3
acetoxy: COCC(=O)COC(C)=O; COCC(O)(COC(C)=O)OC; -11.1
amino: COCC(=O)CN; COCC(O)(CN)OC; -10.9
phenyl: COCC(=O)Cc1ccccc1; COCC(O)(Cc1ccccc1)OC; -10.6
cyclopropyl: COCC(=O)CC1CC1; COCC(O)(CC1CC1)OC; -10.4
methylthio: COCC(=O)CSC; COCC(O)(CSC)OC; -10.4
acetamido: COCC(=O)CNC(C)=O; COCC(O)(CNC(C)=O)OC; -10.2
hydroxymethyl: COCC(=O)CCO; COCC(O)(CCO)OC; -9.0
methyl: CCC(=O)COC; CCC(O)(COC)OC; -8.8
isopropyl: COCC(=O)CC(C)C; COCC(O)(CC(C)C)OC; -8.1
tert-butyl: COCC(=O)CC(C)(C)C; COCC(O)(CC(C)(C)C)OC; -7.1

Bond dissociation enthalpy:

substituent: molecule; product; bond dissociation enthalpy (kcal/mol)
dimethylamino: CN(C)CC(=S)OCBr; [CH2]N(C)C + S=[C]OCBr; 80.8
methylthio: CSCC(=S)OCBr; [CH2]SC + S=[C]OCBr; 83.3
phenoxy: S=C(COc1ccccc1)OCBr; S=[C]OCBr + [CH2]Oc1ccccc1; 86.4
hydroxy: OCC(=S)OCBr; [CH2]O + S=[C]OCBr; 88.7
chloromethyl: S=C(CCCl)OCBr; S=[C]OCBr + [CH2]CCl; 89.9
H: CC(=S)OCBr; [CH3] + S=[C]OCBr; 91.8

tert-butyl: COCNCC(C)(C)C; [CH2]OC + CC(C)(C)C[NH]; 83.3
carbamoyl: COCNCC(N)=O; [CH2]OC + [NH]CC(N)=O; 83.5
isopropyl: COCNCC(C)C; [CH2]OC + CC(C)C[NH]; 83.6
amino: COCNCN; [CH2]OC + [NH]CN; 84.0
acetyl: COCNCC(C)=O; [CH2]OC + CC(=O)C[NH]; 84.2
methylthio: COCNCSC; [CH2]OC + CSC[NH]; 84.2
aminomethyl: COCNCCN; [CH2]OC + [NH]CCN; 84.4
dimethylamino: COCNCN(C)C; [CH2]OC + CN(C)C[NH]; 84.4
cyclopropyl: COCNCC1CC1; [CH2]OC + [NH]CC1CC1; 84.4
carboxy: COCNCC(=O)O; [CH2]OC + [NH]CC(=O)O; 84.5
vinyl: C=CCNCOC; C=CC[NH] + [CH2]OC; 84.7
ethynyl: C#CCNCOC; C#CC[NH] + [CH2]OC; 84.7
methoxy: COCNCOC; [CH2]OC + COC[NH]; 84.7
benzyl: COCNCCc1ccccc1; [CH2]OC + [NH]CCc1ccccc1; 84.7
phenyl: COCNCc1ccccc1; [CH2]OC + [NH]Cc1ccccc1; 84.9
mercapto: COCNCS; [CH2]OC + [NH]CS; 85.0
hydroxymethyl: COCNCCO; [CH2]OC + [NH]CCO; 85.1
methylsulfonyl: COCNCS(C)(=O)=O; [CH2]OC + CS(=O)(=O)C[NH]; 85.6
chloro: COCNCCl; [CH2]OC + [NH]CCl; 86.9
hydroxy: COCNCO; [CH2]OC + [NH]CO; 87.2